**Conformers of C[SiH2]C[N+](=O)[O-] (computed, isolated molecules, atoms numbered as in the SMILES, hydrogens last, ±0.4 kJ/mol)**

| conformer | shape | energy above the lowest (kJ/mol) |
| --- | --- | --- |
| 1 | C1-Si2-C3-N4 58°; Si2-C3-N4-O5 -87° | 0.00 |
| 2 | C1-Si2-C3-N4 179°; Si2-C3-N4-O5 -90° | 3.67 |